**Calculated electron affinities of radicals (isolated molecules, 298.15 K, ±0.5 kcal/mol)**

radical                   anion                      electron affinity (kcal/mol)
CC#CC(=O)[CH]C(=O)C(=O)O  CC#CC(=O)[CH-]C(=O)C(=O)O  88.4
O=CN(C[S])Cc1ccco1        O=CN(C[S-])Cc1ccco1        62.6